Bond dissociation enthalpy by substituent, computed (isolated molecules, 298.15 K, ±0.5 kcal/mol)

substituent      molecule                        product                                 bond dissociation enthalpy (kcal/mol)
methylthio       C=Cc1ccc2c(SC)c[nH]c2c1         C=Cc1ccc2c(SC)[c][nH]c2c1 + [H]         116.7
acetyl           C=Cc1ccc2c(C(C)=O)c[nH]c2c1     C=Cc1ccc2c(C(C)=O)[c][nH]c2c1 + [H]     118.7
benzyl           C=Cc1ccc2c(Cc3ccccc3)c[nH]c2c1  C=Cc1ccc2c(Cc3ccccc3)[c][nH]c2c1 + [H]  119.2
methoxycarbonyl  C=Cc1ccc2c(C(=O)OC)c[nH]c2c1    C=Cc1ccc2c(C(=O)OC)[c][nH]c2c1 + [H]    120.2
cyano            C=Cc1ccc2c(C#N)c[nH]c2c1        C=Cc1ccc2c(C#N)[c][nH]c2c1 + [H]        120.7

substituent  molecule         product                  bond dissociation enthalpy (kcal/mol)
methylthio   CSCC(C)CC(=O)O   CSC[CH]CC(=O)O + [CH3]   88.1
mercapto     CC(CS)CC(=O)O    [CH3] + O=C(O)C[CH]CS    88.6
chloro       CC(CCl)CC(=O)O   [CH3] + O=C(O)C[CH]CCl   89.0
formyl       CC(CC=O)CC(=O)O  [CH3] + O=CC[CH]CC(=O)O  89.0
ethynyl      C#CCC(C)CC(=O)O  C#CC[CH]CC(=O)O + [CH3]  90.7

substituent     molecule                  product                          bond dissociation enthalpy (kcal/mol)
hydroxy         CCc1ccc(O)[nH]1           CCC1=CC=C(O)[N]1 + [H]           77.4
fluoro          CCc1ccc(F)[nH]1           CCC1=CC=C(F)[N]1 + [H]           82.6
ethyl           CCc1ccc(CC)[nH]1          CCC1=CC=C(CC)[N]1 + [H]          88.5
methylsulfonyl  CCc1ccc(S(C)(=O)=O)[nH]1  CCC1=CC=C(S(C)(=O)=O)[N]1 + [H]  95.0
acetyl          CCc1ccc(C(C)=O)[nH]1      CCC1=CC=C(C(C)=O)[N]1 + [H]      95.4